Dissociation curves, computed (gas phase, molecules kept rigid in the shapes that they have in contact, zero with the same shapes far apart, from a machine-learned potential, ±0.1 kcal/mol):

CS/C=C/Br and phenol (Oc1ccccc1), S···H

distance (Å)  interaction energy (kcal/mol)
1.98          -3.1
2.18          -5.8
2.38          -6.5
2.58          -6.1
2.78          -5.4
3.08          -4.1
3.38          -3.0
3.88          -1.8
4.38          -1.0
5.38          -0.3
6.38          -0.1
8.38          0.0

ethylene (C=C) and cyclopentane (C1CCCC1), C···C

distance (Å)  interaction energy (kcal/mol)
3.52          -0.7
3.72          -1.5
3.92          -1.7
4.12          -1.6
4.32          -1.4
4.62          -1.1
4.92          -0.8
5.42          -0.4
5.92          -0.2
6.92          -0.1
7.92          0.0
9.92          0.0

N[C@@H]1CC[C@@H]1Cl and benzene (c1ccccc1), Cl···C

distance (Å)  interaction energy (kcal/mol)
3.96          -2.3
4.16          -4.1
4.36          -4.5
4.56          -4.2
4.76          -3.7
5.06          -2.9
5.36          -2.2
5.86          -1.4
6.36          -0.9
7.36          -0.4
8.36          -0.2
10.36         -0.1

hydrogen chloride (Cl) and [SiH4], Cl···Si

distance (Å)  interaction energy (kcal/mol)
3.94          -0.3
4.14          -0.8
4.34          -1.0
4.54          -0.9
4.74          -0.8
5.04          -0.6
5.34          -0.4
5.84          -0.2
6.34          -0.1
7.34          -0.1
8.34          0.0
10.34         0.0

C=C[C@@H](C)N=O and dimethylamine (CNC), C···N

distance (Å)  interaction energy (kcal/mol)
3.18          -2.6
3.38          -4.1
3.58          -4.5
3.78          -4.3
3.98          -3.8
4.28          -3.0
4.58          -2.3
5.08          -1.4
5.58          -0.9
6.58          -0.4
7.58          -0.2
9.58          -0.1

CC#CF and acetone (CC(C)=O), C···C

distance (Å)  interaction energy (kcal/mol)
2.95          -1.6
3.15          -3.5
3.35          -3.9
3.55          -3.6
3.75          -3.2
4.05          -2.4
4.35          -1.8
4.85          -1.2
5.35          -0.7
6.35          -0.4
7.35          -0.2
9.35          -0.1